Calculated conformers (isolated molecules, atoms numbered as in the SMILES, hydrogens last, from a machine-learned potential, ±0.1 kcal/mol)

**C=CC[C@@H](O)[C@H](O)c1ccco1**

| conformer | shape | ΔE (kcal/mol) |
| --- | --- | --- |
| 1 | C1-C2-C3-C4 100°; C2-C3-C4-O5 -62°; C3-C4-O5-H19 43°; C3-C4-C6-O7 180°; C4-C6-O7-H21 41°; hydrogen bond O7-H···O5 2.18 Å | 0.00 |
| 2 | C1-C2-C3-C4 116°; C2-C3-C4-O5 173°; C3-C4-O5-H19 -174°; C3-C4-C6-O7 -64°; C4-C6-O7-H21 -39°; hydrogen bond O7-H···O5 2.21 Å | 0.40 |
| 3 | C1-C2-C3-C4 121°; C2-C3-C4-O5 60°; C3-C4-O5-H19 166°; C3-C4-C6-O7 -173°; C4-C6-O7-H21 -82°; hydrogen bond O5-H···O7 2.19 Å | 0.52 |
| 4 | C1-C2-C3-C4 118°; C2-C3-C4-O5 61°; C3-C4-O5-H19 173°; C3-C4-C6-O7 -178°; C4-C6-O7-H21 178° | 0.85 |
| 5 | C1-C2-C3-C4 117°; C2-C3-C4-O5 169°; C3-C4-O5-H19 78°; C3-C4-C6-O7 -66°; C4-C6-O7-H21 -168°; hydrogen bond O5-H···O7 2.23 Å | 1.11 |

**C=CCC[C@@H](O)[C@H](O)C(=O)OC**

| conformer | shape | ΔE (kcal/mol) |
| --- | --- | --- |
| 1 | C1-C2-C3-C4 -115°; C2-C3-C4-C5 66°; C3-C4-C5-O6 60°; C4-C5-O6-H21 70°; C4-C5-C7-O8 -63°; hydrogen bond O8-H···O10 2.02 Å | 0.00 |
| 2 | C1-C2-C3-C4 0°; C2-C3-C4-C5 -180°; C3-C4-C5-O6 59°; C4-C5-O6-H21 70°; C4-C5-C7-O8 -64°; hydrogen bond O8-H···O10 2.02 Å | 0.53 |
| 3 | C1-C2-C3-C4 -133°; C2-C3-C4-C5 75°; C3-C4-C5-O6 169°; C4-C5-O6-H21 68°; C4-C5-C7-O8 -58°; hydrogen bond O8-H···O10 2.02 Å | 1.24 |
| 4 | C1-C2-C3-C4 -118°; C2-C3-C4-C5 180°; C3-C4-C5-O6 59°; C4-C5-O6-H21 169°; C4-C5-C7-O8 -171°; hydrogen bond O6-H···O8 2.15 Å; hydrogen bond O8-H···O10 2.10 Å | 1.41 |
| 5 | C1-C2-C3-C4 -2°; C2-C3-C4-C5 -177°; C3-C4-C5-O6 63°; C4-C5-O6-H21 69°; C4-C5-C7-O8 71°; hydrogen bond O8-H···O10 2.06 Å | 2.12 |

**C=CCC[C@@H](O)[C@H](O)NC(C)=O**

| conformer | shape | ΔE (kcal/mol) |
| --- | --- | --- |
| 1 | C1-C2-C3-C4 -117°; C2-C3-C4-C5 -178°; C3-C4-C5-O6 62°; C4-C5-O6-H21 166°; C4-C5-C7-O8 -172°; hydrogen bond O6-H···O8 2.13 Å; hydrogen bond O8-H···O12 2.18 Å | 0.00 |
| 2 | C1-C2-C3-C4 0°; C2-C3-C4-C5 -178°; C3-C4-C5-O6 166°; C4-C5-O6-H21 -171°; C4-C5-C7-O8 -82°; hydrogen bond O6-H···O12 1.79 Å; hydrogen bond O8-H···O6 1.98 Å | 0.03 |
| 3 | C1-C2-C3-C4 125°; C2-C3-C4-C5 -90°; C3-C4-C5-O6 -67°; C4-C5-O6-H21 169°; C4-C5-C7-O8 -177°; hydrogen bond O6-H···O8 2.23 Å; hydrogen bond O8-H···O12 1.95 Å | 0.69 |
| 4 | C1-C2-C3-C4 0°; C2-C3-C4-C5 179°; C3-C4-C5-O6 59°; C4-C5-O6-H21 166°; C4-C5-C7-O8 -172°; hydrogen bond O6-H···O8 2.20 Å; hydrogen bond O8-H···O12 1.96 Å | 1.05 |
| 5 | C1-C2-C3-C4 1°; C2-C3-C4-C5 175°; C3-C4-C5-O6 -62°; C4-C5-O6-H21 171°; C4-C5-C7-O8 -177°; hydrogen bond O6-H···O8 2.25 Å; hydrogen bond O8-H···O12 1.98 Å | 1.98 |

**C=CCC[C@@H](O)[C@@H](O)OC**

| conformer | shape | ΔE (kcal/mol) |
| --- | --- | --- |
| 1 | C1-C2-C3-C4 -118°; C2-C3-C4-C5 -177°; C3-C4-C5-O6 63°; C4-C5-O6-H19 66°; C4-C5-C7-O8 177°; hydrogen bond O8-H···O6 2.25 Å | 0.00 |
| 2 | C1-C2-C3-C4 122°; C2-C3-C4-C5 -58°; C3-C4-C5-O6 -180°; C4-C5-O6-H19 60°; C4-C5-C7-O8 -177°; hydrogen bond O8-H···O6 2.17 Å | 0.01 |
| 3 | C1-C2-C3-C4 111°; C2-C3-C4-C5 63°; C3-C4-C5-O6 60°; C4-C5-O6-H19 64°; C4-C5-C7-O8 178°; hydrogen bond O8-H···O6 2.23 Å | 0.43 |
| 4 | C1-C2-C3-C4 -116°; C2-C3-C4-C5 68°; C3-C4-C5-O6 64°; C4-C5-O6-H19 170°; C4-C5-C7-O8 64°; hydrogen bond O6-H···O9 2.18 Å | 0.64 |
| 5 | C1-C2-C3-C4 117°; C2-C3-C4-C5 176°; C3-C4-C5-O6 61°; C4-C5-O6-H19 169°; C4-C5-C7-O8 63°; hydrogen bond O6-H···O9 2.17 Å | 1.10 |

**C=CCC[C@@H](O)[C@@H](O)c1ccc(C#N)cc1**

| conformer | shape | ΔE (kcal/mol) |
| --- | --- | --- |
| 1 | C1-C2-C3-C4 118°; C2-C3-C4-C5 -68°; C3-C4-C5-O6 71°; C4-C5-O6-H25 -51°; C4-C5-C7-O8 -62°; hydrogen bond O8-H···O6 2.21 Å | 0.00 |
| 2 | C1-C2-C3-C4 118°; C2-C3-C4-C5 -65°; C3-C4-C5-O6 74°; C4-C5-O6-H25 -62°; C4-C5-C7-O8 -177°; hydrogen bond O8-H···O6 2.10 Å | 1.37 |
| 3 | C1-C2-C3-C4 117°; C2-C3-C4-C5 180°; C3-C4-C5-O6 65°; C4-C5-O6-H25 178°; C4-C5-C7-O8 -176° | 1.72 |
| 4 | C1-C2-C3-C4 126°; C2-C3-C4-C5 -62°; C3-C4-C5-O6 155°; C4-C5-O6-H25 -50°; C4-C5-C7-O8 -62°; hydrogen bond O8-H···O6 2.18 Å | 1.75 |
| 5 | C1-C2-C3-C4 121°; C2-C3-C4-C5 -178°; C3-C4-C5-O6 173°; C4-C5-O6-H25 178°; C4-C5-C7-O8 -175° | 2.41 |

**C=CCC[C@@H](O)[C@H](O)c1ccc(C#N)cc1**

| conformer | shape | ΔE (kcal/mol) |
| --- | --- | --- |
| 1 | C1-C2-C3-C4 118°; C2-C3-C4-C5 -65°; C3-C4-C5-O6 73°; C4-C5-O6-H25 -61°; C4-C5-C7-O8 -174°; hydrogen bond O8-H···O6 2.07 Å | 0.00 |
| 2 | C1-C2-C3-C4 -116°; C2-C3-C4-C5 66°; C3-C4-C5-O6 62°; C4-C5-O6-H25 172°; C4-C5-C7-O8 -176°; hydrogen bond O6-H···O8 2.19 Å | 0.41 |
| 3 | C1-C2-C3-C4 -117°; C2-C3-C4-C5 -180°; C3-C4-C5-O6 63°; C4-C5-O6-H25 -73°; C4-C5-C7-O8 -177°; hydrogen bond O8-H···O6 2.13 Å | 1.47 |
| 4 | C1-C2-C3-C4 0°; C2-C3-C4-C5 179°; C3-C4-C5-O6 63°; C4-C5-O6-H25 -169°; C4-C5-C7-O8 -65°; hydrogen bond O8-H···O6 2.19 Å | 1.83 |